Computed electron affinities of radicals (gas phase, 298.15 K, machine-learned potential, ±0.02 eV):

radical: anion; electron affinity (eV)
[C]#CN1CCC(OC)C1: [C-]#CN1CCC(OC)C1; 1.921